Tautomers, calculated (isolated molecules, 298.15 K, machine-learned potential, ±0.016 eV):

{"tautomer_a": "CC=C=CNC(C)=O", "tautomer_b": "C=C(O)NC=C=CC", "delta_h_a_to_b_ev": 1.076, "delta_g_a_to_b_ev": 1.104}
{"tautomer_a": "CC=C=CNC(C)=O", "tautomer_b": "CC=C=CN=C(C)O", "delta_h_a_to_b_ev": 0.534, "delta_g_a_to_b_ev": 0.548}